Electron affinities of radicals (calculated, gas phase, 298.15 K, from a machine-learned potential, ±0.02 eV)

radical	anion	electron affinity (eV)
[CH2]S(=O)(=O)C(=C)C1CO1	C=C(C1CO1)S([CH2-])(=O)=O	2.522